# Tautomeric equilibria (computed, gas phase, 298.15 K, from a machine-learned potential, ±0.7 kcal/mol)

tautomer A,tautomer B,ΔH (A to B) (kcal/mol),ΔG (A to B) (kcal/mol),B at equilibrium (%)
N#Cc1cc(S)nc(Cc2ccccc2)n1,N#CC1=NC(=Cc2ccccc2)NC(S)=C1,21.1,20.4,<1
N#Cc1cc(S)nc(Cc2ccccc2)n1,N#CC1=NC(Cc2ccccc2)=NC(=S)C1,26.7,26.5,<1
N#Cc1cc(S)nc(Cc2ccccc2)n1,N#CC1=CC(S)=NC(=Cc2ccccc2)N1,18.8,18.3,<1
N#Cc1cc(S)nc(Cc2ccccc2)n1,N#CC1=CC(=S)NC(=Cc2ccccc2)N1,12.5,12.2,<1